# Calculated conformers of O=C(/C=C\c1cccs1)OCS (isolated molecules, atoms numbered as in the SMILES, hydrogens last, from a machine-learned potential, ±0.004 eV)

| conformer | shape | relative energy (eV) |
| --- | --- | --- |
| 1 | O1-C2-C3-C4 -2°; C3-C4-C5-C6 2°; O1-C2-O10-C11 2°; C2-O10-C11-S12 77°; O10-C11-S12-H20 -79° | 0.000 |
| 2 | O1-C2-C3-C4 3°; C3-C4-C5-C6 -1°; O1-C2-O10-C11 1°; C2-O10-C11-S12 78°; O10-C11-S12-H20 -78° | 0.000 |
| 3 | O1-C2-C3-C4 -3°; C3-C4-C5-C6 0°; O1-C2-O10-C11 0°; C2-O10-C11-S12 -176°; O10-C11-S12-H20 -73° | 0.097 |
| 4 | O1-C2-C3-C4 -143°; C3-C4-C5-C6 31°; O1-C2-O10-C11 2°; C2-O10-C11-S12 -78°; O10-C11-S12-H20 79° | 0.143 |
| 5 | O1-C2-C3-C4 -141°; C3-C4-C5-C6 33°; O1-C2-O10-C11 4°; C2-O10-C11-S12 81°; O10-C11-S12-H20 76° | 0.146 |